Calculated electron affinities of radicals (isolated molecules, 298.15 K, ±0.6 kcal/mol)

| radical | anion | electron affinity (kcal/mol) |
| --- | --- | --- |
| CC(C)(C)[CH]C(=O)Nc1cccc(C#N)c1 | CC(C)(C)[CH-]C(=O)Nc1cccc(C#N)c1 | 52.4 |
| CC(C)(C)CC(=O)[N]c1cccc(C#N)c1 | CC(C)(C)CC(=O)[N-]c1cccc(C#N)c1 | 76.1 |
| [NH]C=CCCc1ccccc1 | [NH-]C=CCCc1ccccc1 | 29.5 |